Electron affinities of radicals, computed (gas phase, 298.15 K, ±0.03 eV)

radical                     anion                        electron affinity (eV)
COc1ccc(N[C](C)C(=O)O)cc1   COc1ccc(N[C-](C)C(=O)O)cc1   1.348
CP(C)[C](N)C(=O)O           CP(C)[C-](N)C(=O)O           1.552
COc1ccc(N[C](Br)C(=O)O)cc1  COc1ccc(N[C-](Br)C(=O)O)cc1  1.904
COc1ccc([N]C(C)C(=O)O)cc1   COc1ccc([N-]C(C)C(=O)O)cc1   2.276
CP(C)C(N)C([O])=O           CP(C)C(N)C(=O)[O-]           3.776